# Computed bond lengths and angles (isolated molecules, atoms numbered as in the SMILES, hydrogens last)

## CC(=O)C[C@H](C)c1cnncn1

bond: length (Å)
C1-C2: 1.505
C2=O3: 1.212
C2-C4: 1.513
C4-C5: 1.522
C5-C6: 1.529
C5-C7: 1.504
C7:C8: 1.401
C8:N9: 1.323
N9:N10: 1.337
N10:C11: 1.325
C11:N12: 1.340
N12:C7: 1.324

angle: value (degrees)
C1-C2-O3: 122.1
C1-C2-C4: 116.5
O3-C2-C4: 121.4
C2-C4-C5: 113.1
C4-C5-C6: 110.8
C4-C5-C7: 110.5
C6-C5-C7: 109.5
C5-C7-C8: 122.4
C5-C7-N12: 118.3
C8-C7-N12: 119.3
C7-C8-N9: 122.5
C8-N9-N10: 118.2
N9-N10-C11: 117.6
N10-C11-N12: 127.3

## CC(=O)C[C@H](C)c1nccc2ccccc12

bond: length (Å)
C1-C2: 1.503
C2=O3: 1.212
C2-C4: 1.515
C4-C5: 1.521
C5-C6: 1.530
C5-C7: 1.514
C7:N8: 1.314
N8:C9: 1.360
C9:C10: 1.365
C10:C11: 1.415
C11:C12: 1.416
C12:C13: 1.370
C13:C14: 1.411
C14:C15: 1.372
C15:C16: 1.417
C16:C7: 1.432
C16:C11: 1.415

angle: value (degrees)
C1-C2-O3: 122.2
C1-C2-C4: 116.5
O3-C2-C4: 121.4
C2-C4-C5: 112.6
C4-C5-C6: 110.3
C4-C5-C7: 111.0
C6-C5-C7: 110.2
C5-C7-N8: 116.9
C5-C7-C16: 120.7
N8-C7-C16: 122.5
C7-N8-C9: 118.9
N8-C9-C10: 123.6
C9-C10-C11: 118.9
C10-C11-C12: 122.4

## CC(=O)C[C@H](CBr)C[P@@](C)N1CCC[C@H](C(C)=O)C1

bond: length (Å)
C1-C2: 1.507
C2=O3: 1.214
C2-C4: 1.512
C4-C5: 1.527
C5-C6: 1.518
C6-Br7: 1.958
C5-C8: 1.535
C8-P9: 1.838
P9-C10: 1.838
P9-N11: 1.705
N11-C12: 1.456
C12-C13: 1.522
C13-C14: 1.525
C14-C15: 1.531
C15-C16: 1.526
C16-C17: 1.506
C16=O18: 1.213
C15-C19: 1.526
C19-N11: 1.455

angle: value (degrees)
C1-C2-O3: 121.4
C1-C2-C4: 115.4
O3-C2-C4: 123.2
C2-C4-C5: 116.7
C4-C5-C6: 113.5
C4-C5-C8: 112.9
C6-C5-C8: 108.5
C5-C6-Br7: 111.8
C5-C8-P9: 112.1
C8-P9-C10: 98.2
C8-P9-N11: 101.3
C10-P9-N11: 104.8
P9-N11-C12: 117.3
P9-N11-C19: 122.2

## CC(=O)C[C@H](CS(C)(=O)=O)[C@]1(C)O[C@H]1/N=N/c1nccs1

bond: length (Å)
C1-C2: 1.504
C2=O3: 1.213
C2-C4: 1.514
C4-C5: 1.519
C5-C6: 1.532
C6-S7: 1.777
S7-C8: 1.768
S7=O9: 1.433
S7=O10: 1.437
C5-C11: 1.524
C11-C12: 1.502
C11-O13: 1.443
O13-C14: 1.415
C14-N15: 1.432
N15=N16: 1.250
N16-C17: 1.404
C17:N18: 1.301
N18:C19: 1.367
C19:C20: 1.366
C20:S21: 1.709
C14-C11: 1.469
S21:C17: 1.733

angle: value (degrees)
C1-C2-O3: 122.2
C1-C2-C4: 116.5
O3-C2-C4: 121.3
C2-C4-C5: 112.2
C4-C5-C6: 111.7
C4-C5-C11: 114.4
C6-C5-C11: 107.6
C5-C6-S7: 115.1
C6-S7-C8: 104.1
C6-S7-O9: 107.2
C6-S7-O10: 109.1
C8-S7-O9: 107.8
C8-S7-O10: 107.6
O9-S7-O10: 119.9

## CC(=O)C[C@H](NC(C)=O)Nc1nc(F)ns1

bond: length (Å)
C1-C2: 1.503
C2=O3: 1.214
C2-C4: 1.513
C4-C5: 1.525
C5-N6: 1.450
N6-C7: 1.355
C7-C8: 1.505
C7=O9: 1.226
C5-N10: 1.451
N10-C11: 1.345
C11:N12: 1.317
N12:C13: 1.354
C13-F14: 1.315
C13:N15: 1.294
N15:S16: 1.666
S16:C11: 1.736

angle: value (degrees)
C1-C2-O3: 122.1
C1-C2-C4: 116.5
O3-C2-C4: 121.4
C2-C4-C5: 112.0
C4-C5-N6: 112.0
C4-C5-N10: 112.2
N6-C5-N10: 109.0
C5-N6-C7: 122.1
N6-C7-C8: 116.1
N6-C7-O9: 122.0
C8-C7-O9: 121.9
C5-N10-C11: 119.4
N10-C11-N12: 123.8
N10-C11-S16: 124.3